Calculated conformers of CC#CCC(=O)NCCC#N (gas phase, atoms numbered as in the SMILES, hydrogens last, from a machine-learned potential, ±0.4 kJ/mol):

conformer: shape | ΔE (kJ/mol)
1: C3-C4-C5-O6 -168°; C4-C5-N7-C8 -177°; C5-N7-C8-C9 78°; N7-C8-C9-C10 61° | 0.0
2: C3-C4-C5-O6 160°; C4-C5-N7-C8 174°; C5-N7-C8-C9 -81°; N7-C8-C9-C10 -59° | 0.0
3: C3-C4-C5-O6 -152°; C4-C5-N7-C8 -171°; C5-N7-C8-C9 81°; N7-C8-C9-C10 57° | 0.0
4: C3-C4-C5-O6 -173°; C4-C5-N7-C8 -177°; C5-N7-C8-C9 77°; N7-C8-C9-C10 61° | 0.1
5: C3-C4-C5-O6 180°; C4-C5-N7-C8 -179°; C5-N7-C8-C9 -75°; N7-C8-C9-C10 -179° | 5.0